# Calculated geometry (isolated molecules, Å, at the energy minimum)

## C=CCC(Cc1ccccc1)(OC)OC, C13H18O2

Rotational constants (GHz): 0.961, 0.446, 0.348

33
C=CCC(Cc1ccccc1)(OC)OC C13H18O2
C 0.422 0.937 2.949
C 0.895 1.426 1.804
C 0.091 1.534 0.547
C 0.711 0.773 -0.622
C 0.820 -0.729 -0.351
C -0.440 -1.407 0.119
C -0.412 -2.166 1.290
C -1.547 -2.827 1.747
C -2.739 -2.733 1.038
C -2.782 -1.977 -0.127
C -1.644 -1.322 -0.585
O -0.113 1.088 -1.725
C 0.272 0.510 -2.960
O 2.047 1.162 -0.873
C 2.234 2.540 -1.149
H 1.037 0.885 3.836
H -0.596 0.575 3.025
H 1.924 1.766 1.757
H -0.013 2.577 0.243
H -0.915 1.148 0.706
H 1.197 -1.205 -1.258
H 1.594 -0.852 0.404
H 0.511 -2.233 1.851
H -1.500 -3.411 2.656
H -3.624 -3.242 1.392
H -3.706 -1.894 -0.683
H -1.700 -0.721 -1.481
H 1.342 0.621 -3.135
H -0.280 1.043 -3.729
H 0.011 -0.550 -3.009
H 1.519 2.898 -1.890
H 2.144 3.147 -0.246
H 3.242 2.638 -1.540

## CC(=O)N[C@]1(C(N)=O)[C@H]2CCN[C@]21C#N, C9H12N4O2

Rotational constants (GHz): 0.833, 0.573, 0.438

27
CC(=O)N[C@]1(C(N)=O)[C@H]2CCN[C@]21C#N C9H12N4O2
C -0.308 3.702 0.457
C 0.303 2.332 0.357
O 1.488 2.162 0.107
N -0.547 1.289 0.553
C -0.164 -0.074 0.344
C 0.576 -0.719 1.506
N 1.768 -0.145 1.750
O 0.127 -1.662 2.137
C 0.166 -0.455 -1.075
C 0.974 -1.721 -1.304
C -0.075 -2.843 -1.184
N -1.160 -2.329 -0.332
C -1.152 -0.902 -0.468
C -2.392 -0.246 -0.815
N -3.362 0.344 -1.040
H -0.306 4.147 -0.536
H -1.327 3.686 0.835
H 0.315 4.316 1.101
H -1.516 1.481 0.753
H 2.289 -0.458 2.549
H 2.053 0.665 1.215
H 0.194 0.356 -1.788
H 1.449 -1.703 -2.282
H 1.757 -1.825 -0.553
H -0.480 -3.076 -2.169
H 0.325 -3.759 -0.756
H -0.995 -2.565 0.638

## C[C@H]1CC[C@](C)(B(O)O)N1, C6H14BNO2

Rotational constants (GHz): 2.118, 0.937, 0.832

24
C[C@H]1CC[C@](C)(B(O)O)N1 C6H14BNO2
C 2.179 0.173 1.837
C 0.831 -0.144 1.231
C -0.260 0.893 1.481
C -1.308 0.516 0.438
C -0.475 -0.019 -0.765
C -0.429 1.004 -1.897
B -1.016 -1.414 -1.295
O -0.183 -2.485 -1.315
O -2.306 -1.524 -1.720
N 0.907 -0.246 -0.234
H 2.543 1.134 1.468
H 2.912 -0.591 1.584
H 2.109 0.235 2.922
H 0.481 -1.112 1.610
H 0.149 1.887 1.282
H -0.643 0.881 2.501
H -1.964 -0.261 0.836
H -1.943 1.348 0.140
H -0.118 1.981 -1.517
H 0.275 0.699 -2.673
H -1.411 1.112 -2.355
H 0.670 -2.161 -0.981
H -2.506 -2.414 -2.018
H 1.505 0.507 -0.561

## O=[N+]([O-])[C@H]1C[C@H]1/C=C/S, C5H7NO2S

Rotational constants (GHz): 2.620, 0.661, 0.591

16
O=[N+]([O-])[C@H]1C[C@H]1/C=C/S C5H7NO2S
O 0.293 1.743 1.521
N -0.741 1.102 1.651
O -1.258 0.813 2.720
C -1.420 0.613 0.452
C -1.061 1.202 -0.870
C -0.615 -0.196 -0.554
C 0.809 -0.516 -0.344
C 1.296 -1.734 -0.599
S 2.951 -2.267 -0.414
H -2.422 0.303 0.690
H -0.296 1.963 -0.844
H -1.866 1.350 -1.573
H -1.197 -0.996 -0.991
H 1.453 0.272 0.023
H 0.651 -2.522 -0.969
H 3.424 -1.128 0.103

## O=[N+]([O-])[C@H]1C[C@@H]1/C=C/S, C5H7NO2S

Rotational constants (GHz): 4.863, 0.492, 0.475

16
O=[N+]([O-])[C@H]1C[C@@H]1/C=C/S C5H7NO2S
O 0.734 2.752 1.400
N 0.764 1.645 1.919
O 1.308 1.378 2.980
C 0.112 0.540 1.217
C -1.087 0.862 0.378
C 0.207 0.528 -0.289
C 0.435 -0.767 -0.971
C -0.546 -1.504 -1.495
S -0.398 -3.042 -2.311
H 0.176 -0.376 1.778
H -1.389 1.897 0.365
H -1.878 0.127 0.393
H 0.743 1.383 -0.680
H 1.464 -1.103 -1.041
H -1.574 -1.165 -1.449
H 0.930 -3.155 -2.195

## O=[N+]([O-])[C@H]1C[C@@H]1/C=C\S, C5H7NO2S

Rotational constants (GHz): 2.123, 0.937, 0.725

16
O=[N+]([O-])[C@H]1C[C@@H]1/C=C\S C5H7NO2S
O 0.727 -0.708 2.857
N 0.361 -1.172 1.787
O -0.327 -2.174 1.651
C 0.770 -0.450 0.583
C 0.985 -1.257 -0.660
C -0.227 -0.390 -0.553
C -0.318 0.865 -1.336
C -0.895 1.989 -0.897
S -1.643 2.277 0.653
H 1.379 0.404 0.823
H 0.845 -2.321 -0.562
H 1.790 -0.927 -1.299
H -1.149 -0.920 -0.344
H 0.099 0.865 -2.335
H -0.933 2.863 -1.534
H -1.464 1.056 1.167